## Proton affinities of COC(=O)CNC(=O)CC#N (calculated, isolated molecules, 298.15 K, ±0.5 kcal/mol)

ion formed: atom; proton affinity (kcal/mol)
COC(=O)CNC(=[OH+])CC#N: O; 207.6
COC(=O)CNC(=O)CC#[NH+]: N; 190.7